Computed reaction thermochemistry (isolated molecules, 298.15 K, from a machine-learned potential, ±0.7 kcal/mol)

reaction                                                                                              ΔH (kcal/mol)  ΔG (kcal/mol)  log10 K
CSCOC(=O)NCS(C)(=O)=O + OO (hydrogen peroxide) ⇌ CS(=O)COC(=O)NCS(C)(=O)=O + O (water)                -49.5          -47.7          35.0
CSCOC(=O)NCS(C)(=O)=O + O (water) ⇌ CS(=O)(=O)CN + CSCOC(=O)O                                         9.6            7.2            -5.2
CSCOC(=O)NCS(C)(=O)=O + ClCl (chlorine) ⇌ CSCOC(=O)NCS(=O)(=O)CCl + Cl (hydrogen chloride)            -20.7          -19.9          14.6
CSCOC(=O)NCS(C)(=O)=O + O (water) ⇌ CS(=O)(=O)CNC(=O)O + CSCO                                         3.0            0.7            -0.5
CSCOC(=O)NCS(C)(=O)=O + ClCl (chlorine) ⇌ CSC(Cl)OC(=O)NCS(C)(=O)=O + Cl (hydrogen chloride)          -26.2          -25.4          18.6
CS(=O)(=O)CCCCCS(C)(=O)=O + C (methane) ⇌ CCCCCS(C)(=O)=O + CS(C)(=O)=O (dimethyl sulfone)            4.9            0.3            -0.2
CS(=O)(=O)CCCCCS(C)(=O)=O + C (methane) ⇌ 2 CCCS(C)(=O)=O                                             4.5            -0.8           0.6
CS(=O)(=O)CCCCCS(C)(=O)=O + ClCl (chlorine) ⇌ CS(=O)(=O)CCCCC(Cl)S(C)(=O)=O + Cl (hydrogen chloride)  -24.4          -25.8          18.9
CS(=O)(=O)CCCCCS(C)(=O)=O + ClCl (chlorine) ⇌ CS(=O)(=O)CCC(Cl)CCS(C)(=O)=O + Cl (hydrogen chloride)  -30.6          -30.5          22.4
CC(=O)c1nc(Cl)n[nH]1 + C#N (hydrogen cyanide) ⇌ CC(O)(C#N)c1nc(Cl)n[nH]1                              -5.8           5.6            -4.1
CC(=O)c1nc(Cl)n[nH]1 + [H][H] (hydrogen) ⇌ CC(O)c1nc(Cl)n[nH]1                                        -14.2          -5.3           3.9
CC(=O)c1nc(Cl)n[nH]1 + NO (hydroxylamine) ⇌ CC(=NO)c1nc(Cl)n[nH]1 + O (water)                         -12.6          -10.4          7.6
CC(=O)c1nc(Cl)n[nH]1 + C (methane) ⇌ CC (ethane) + O=Cc1nc(Cl)n[nH]1                                  11.8           11.5           -8.4
CC(=O)c1nc(Cl)n[nH]1 + CN (methylamine) ⇌ CN=C(C)c1nc(Cl)n[nH]1 + O (water)                           -4.0           -3.0           2.2
CC(=O)c1nc(Cl)n[nH]1 + ClCl (chlorine) ⇌ O=C(CCl)c1nc(Cl)n[nH]1 + Cl (hydrogen chloride)              -22.8          -22.2          16.2
CC(=O)c1nc(Cl)n[nH]1 + O (water) ⇌ CC(O)(O)c1nc(Cl)n[nH]1                                             -3.1           8.7            -6.4